**Bond lengths and angles, calculated (isolated molecules, atoms numbered as in the SMILES, hydrogens last)**

CS/C=C\CCN:

| bond | length (Å) |
| --- | --- |
| C1-S2 | 1.802 |
| S2-C3 | 1.753 |
| C3=C4 | 1.339 |
| C4-C5 | 1.494 |
| C5-C6 | 1.536 |
| C6-N7 | 1.456 |

| angle | value (degrees) |
| --- | --- |
| C1-S2-C3 | 99.3 |
| S2-C3-C4 | 124.4 |
| C3-C4-C5 | 125.6 |
| C4-C5-C6 | 112.3 |
| C5-C6-N7 | 115.4 |

C=CC/C=C/[C@@H]1C[C@@H]1C1CCC1:

| bond | length (Å) |
| --- | --- |
| C1=C2 | 1.332 |
| C2-C3 | 1.506 |
| C3-C4 | 1.495 |
| C4=C5 | 1.334 |
| C5-C6 | 1.473 |
| C6-C7 | 1.511 |
| C7-C8 | 1.499 |
| C8-C9 | 1.495 |
| C9-C10 | 1.546 |
| C10-C11 | 1.544 |
| C11-C12 | 1.545 |
| C8-C6 | 1.517 |
| C12-C9 | 1.547 |

| angle | value (degrees) |
| --- | --- |
| C1-C2-C3 | 125.2 |
| C2-C3-C4 | 114.0 |
| C3-C4-C5 | 124.3 |
| C4-C5-C6 | 124.2 |
| C5-C6-C7 | 120.3 |
| C5-C6-C8 | 120.7 |
| C7-C6-C8 | 59.4 |
| C6-C7-C8 | 60.5 |
| C7-C8-C9 | 121.1 |
| C7-C8-C6 | 60.1 |
| C9-C8-C6 | 121.0 |
| C8-C9-C10 | 118.9 |
| C8-C9-C12 | 118.9 |
| C10-C9-C12 | 87.9 |

C=CC/C=C\[C@@H]1C[C@@H]1C1CCC1:

| bond | length (Å) |
| --- | --- |
| C1=C2 | 1.332 |
| C2-C3 | 1.504 |
| C3-C4 | 1.497 |
| C4=C5 | 1.336 |
| C5-C6 | 1.486 |
| C6-C7 | 1.506 |
| C7-C8 | 1.503 |
| C8-C9 | 1.495 |
| C9-C10 | 1.547 |
| C10-C11 | 1.545 |
| C11-C12 | 1.544 |
| C8-C6 | 1.513 |
| C12-C9 | 1.547 |

| angle | value (degrees) |
| --- | --- |
| C1-C2-C3 | 125.4 |
| C2-C3-C4 | 114.3 |
| C3-C4-C5 | 126.4 |
| C4-C5-C6 | 126.8 |
| C5-C6-C7 | 122.2 |
| C5-C6-C8 | 119.7 |
| C7-C6-C8 | 59.7 |
| C6-C7-C8 | 60.4 |
| C7-C8-C9 | 119.5 |
| C7-C8-C6 | 59.9 |
| C9-C8-C6 | 120.2 |
| C8-C9-C10 | 119.0 |
| C8-C9-C12 | 119.1 |
| C10-C9-C12 | 87.9 |